Bonds broken and formed, calculated (gas phase, 298.15 K, bond dissociation enthalpies in kJ/mol, ±2 kJ/mol)

CSC1CCC(=O)C(C(F)(F)F)C1 + hydrogen, [H][H] → O=C1CCC(S)CC1C(F)(F)F + methane, C: ΔH -58 kJ/mol
  broken: S-C in CSC1CCC(=O)C(C(F)(F)F)C1 312, H-H in hydrogen, [H][H] 435
  formed: S-H in O=C1CCC(S)CC1C(F)(F)F 367, C-H in methane, C 438